# Calculated reaction enthalpies from bond strengths (gas phase, 298.15 K, bond dissociation enthalpies in kJ/mol, ±2 kJ/mol)

C#CCC=NCO + chloromethane, CCl -> ethylacetylene, C#CCC + OCN=CCl
Broken: C-C in C#CCC=NCO 329.0, C-Cl in chloromethane, CCl 349.7
Formed: C-C in ethylacetylene, C#CCC 330.1, C-Cl in OCN=CCl 364.5
ΔH = 678.7 - 694.6 = -15.9 kJ/mol